**Computed conformers (gas phase, atoms numbered as in the SMILES, hydrogens last, machine-learned potential, ±0.1 kcal/mol)**

C#CCCC[C@@H](Br)C(C)(C)C:

conformer: shape, ΔE (kcal/mol)
1: C2-C3-C4-C5 52°; C3-C4-C5-C6 52°; C4-C5-C6-Br7 60°; C5-C6-C8-C9 -58°, 0.00
2: C2-C3-C4-C5 -62°; C3-C4-C5-C6 178°; C4-C5-C6-Br7 67°; C5-C6-C8-C9 64°, 0.47
3: C2-C3-C4-C5 63°; C3-C4-C5-C6 178°; C4-C5-C6-Br7 67°; C5-C6-C8-C9 64°, 1.01
4: C2-C3-C4-C5 -177°; C3-C4-C5-C6 179°; C4-C5-C6-Br7 69°; C5-C6-C8-C9 -56°, 1.24
5: C2-C3-C4-C5 172°; C3-C4-C5-C6 55°; C4-C5-C6-Br7 57°; C5-C6-C8-C9 -60°, 1.48

C#CCCC[C@@H](Br)C(C)C:

1: C2-C3-C4-C5 -62°; C3-C4-C5-C6 178°; C4-C5-C6-Br7 68°; C5-C6-C8-C9 -59°, 0.00
2: C2-C3-C4-C5 52°; C3-C4-C5-C6 52°; C4-C5-C6-Br7 62°; C5-C6-C8-C9 -53°, 0.06
3: C2-C3-C4-C5 64°; C3-C4-C5-C6 -178°; C4-C5-C6-Br7 -69°; C5-C6-C8-C9 174°, 0.42
4: C2-C3-C4-C5 -177°; C3-C4-C5-C6 179°; C4-C5-C6-Br7 69°; C5-C6-C8-C9 174°, 0.66
5: C2-C3-C4-C5 -55°; C3-C4-C5-C6 -56°; C4-C5-C6-Br7 179°; C5-C6-C8-C9 176°, 0.89